Geometry, computed (isolated molecules, Å, at the energy minimum):

39
C12H17N7O2S
C -0.53 0.94 0.92
C 0.76 2.98 -0.25
N 1.38 2.36 0.78
H 1.65 4.90 -0.19
C 0.74 1.36 1.35
N -1.20 -0.14 1.52
C -0.75 -2.66 -2.62
N 2.87 3.71 -1.37
H -0.01 -0.94 3.76
N -1.02 -0.97 3.83
C -1.61 -1.27 0.86
O 1.28 0.72 2.38
C -1.08 1.67 -0.12
N -0.85 -3.38 -3.76
H -2.74 -4.25 -3.65
H -2.06 1.41 -0.49
C 1.54 4.09 -0.91
H -0.02 -3.35 -4.33
H 0.69 -0.39 -0.92
H 3.30 1.05 2.01
C -1.61 -0.02 2.94
H 2.53 2.22 3.10
H -1.66 -4.94 -4.86
O -2.38 -2.05 1.40
H -1.33 0.99 3.24
H 2.79 3.00 -2.09
H -2.69 -0.13 2.98
H 2.83 0.54 3.65
C 2.57 1.17 2.81
C -0.01 -1.15 -1.22
H 3.38 3.30 -0.60
H 0.95 4.46 -1.75
H -1.33 -1.90 3.59
S -1.91 -2.83 -1.35
N -0.44 2.68 -0.72
N 0.19 -1.77 -2.42
H -1.42 -5.33 -3.15
C -1.10 -1.56 -0.49
C -1.71 -4.54 -3.85

Structure: CNc1ncc(C(=O)N(CN)c2cnc(CN)nc2OC)s1

52
C18H28ClN3O2
H -4.63 -2.96 1.44
C -2.65 -1.18 2.78
H -1.25 -2.81 2.49
H -0.67 -1.55 3.57
H -0.23 3.95 -1.95
H -0.11 3.13 -0.39
C -0.50 -1.09 1.46
C 0.44 3.39 -1.29
H -3.22 -1.77 3.50
H -1.01 0.94 2.08
H 1.98 1.74 -3.90
H 4.06 -1.02 2.12
O -1.26 -1.25 0.27
H 1.27 4.03 -1.02
H 6.26 -1.61 1.68
N 2.34 0.09 0.88
C -3.26 -1.04 -0.98
H 0.62 0.40 2.51
H 6.30 -0.00 0.92
H -2.42 0.48 0.37
H -0.79 0.88 -1.55
C -4.07 -2.31 -0.59
C -0.25 1.25 -2.42
O 0.28 1.04 0.57
H -3.78 -3.17 -1.20
C 1.89 1.34 -1.13
C -3.37 -1.19 1.44
H -3.92 -0.25 -1.31
H 0.09 0.38 -2.99
H 5.98 -1.43 -0.06
C 0.94 2.13 -2.02
H 0.43 -1.63 1.26
H 3.60 1.43 -2.41
Cl -4.85 -0.16 1.59
C -0.15 0.36 1.75
C 5.81 -0.98 0.91
H 0.92 3.14 -3.91
C 3.58 -0.11 0.40
C 3.20 1.07 -1.48
C 1.53 0.80 0.12
H 2.48 3.24 -3.10
C -3.78 -2.55 0.90
H -2.53 -1.22 -1.76
N 4.39 -0.87 1.18
H -2.63 -0.16 3.16
C -1.23 -1.73 2.64
C -2.53 -0.61 0.29
N 4.07 0.36 -0.74
C 1.63 2.59 -3.30
H -2.93 -3.23 1.01
H -5.13 -2.13 -0.75
H -0.94 1.82 -3.04

Structure: CNc1ncc(C(C)(C)C)c(OC[C@H]2CC[C@]3(Cl)CCC[C@@H]3O2)n1

40
C15H18N6O
C 0.15 0.32 -0.32
H 1.63 -3.36 3.65
C -1.59 -0.20 1.32
N 2.05 -1.14 1.34
H -2.73 0.82 -0.27
H 1.06 1.16 -5.00
C -2.69 0.21 0.61
H 2.49 -0.57 0.64
H -6.00 -1.72 1.95
C 0.76 -0.99 1.73
C -5.69 -1.42 2.95
H 2.70 2.48 -6.18
N -3.86 -0.25 1.20
C 2.60 -2.15 2.09
H -3.95 -1.62 4.05
H 0.17 0.47 -2.83
H -1.51 -1.52 2.95
H -0.57 1.03 -0.73
H 0.12 1.02 1.68
C 1.86 1.21 -1.72
C -3.45 -0.94 2.24
N -2.10 -0.93 2.38
H 3.65 2.05 -0.90
H -5.96 -0.36 3.08
C 1.63 1.36 -4.11
C 2.87 2.00 -4.21
H 0.07 -0.62 -0.88
C 1.60 -2.57 2.91
H 4.03 3.12 -5.43
N 0.45 -1.84 2.68
H 3.62 -2.47 1.97
H 4.55 2.74 -3.10
C -0.13 0.08 1.15
N -4.27 -1.66 3.09
C 3.59 2.24 -3.04
H -6.22 -2.02 3.68
C 1.13 0.97 -2.87
N 3.40 2.34 -5.46
O 1.46 0.86 -0.45
C 3.10 1.85 -1.81

Structure: CNc1ncc([C@H](COc2ccc(N)cc2)c2ncc[nH]2)[nH]1

17
C5H5F3N4
H 2.31 -0.33 0.23
C -1.03 3.01 0.14
H -2.54 1.51 -0.15
N 0.54 0.73 0.14
N -1.43 -0.60 -0.20
N -0.72 -1.70 -0.22
F 1.16 -3.55 -1.27
F 2.65 -2.72 0.04
H -0.46 3.11 1.06
C 1.34 -2.92 -0.11
F 0.94 -3.74 0.86
N -1.56 1.67 0.00
C 0.60 -1.61 -0.07
H -1.87 3.70 0.16
H -0.38 3.26 -0.70
C 1.24 -0.39 0.11
C -0.78 0.58 -0.02

Structure: CNc1ncc(C(F)(F)F)nn1

43
C13H19F2N7OSi
C -0.60 0.52 1.64
N 1.08 -0.77 0.55
C -1.08 -2.25 4.59
H 0.13 4.16 -1.83
C 0.97 -1.62 1.54
N -0.02 -2.38 3.61
F -2.63 -3.75 -3.94
H 1.14 5.05 -0.69
C 2.90 2.38 -1.53
N 1.76 -2.77 1.53
H 2.15 -3.00 2.44
N 0.34 1.22 -0.49
C -0.18 0.93 -1.73
C 2.02 2.68 1.36
H 2.60 2.39 -2.58
H 1.20 2.84 2.06
H 2.54 1.76 1.64
H -0.36 4.30 -0.14
H 3.64 3.16 -1.37
H 0.12 -3.31 3.26
C -1.04 -0.25 -1.94
F -4.27 -2.34 -3.85
H 2.47 -2.72 0.82
C 0.25 0.30 0.59
H -1.26 -0.19 -4.16
H -0.95 -1.32 5.14
N -0.72 -0.36 2.65
H 2.72 3.51 1.47
H -2.66 -2.06 -5.00
N -1.57 -1.11 -0.99
N -2.25 -1.73 -3.01
H -1.23 1.39 1.66
H 3.37 1.42 -1.32
H -1.02 -3.08 5.28
Si 1.44 2.63 -0.41
C -2.93 -2.44 -4.02
H -2.07 -2.22 4.13
H -2.84 -2.79 -1.24
C 0.49 4.18 -0.81
C 0.04 -1.43 2.60
C -2.28 -1.97 -1.65
C -1.46 -0.62 -3.19
O 0.06 1.67 -2.68

Structure: CNc1ncc(N(C(=O)c2cn(C(F)F)cn2)[Si](C)(C)C)nc1N

21
C6H11N3S
C 0.51 0.10 0.55
N -2.82 0.10 -1.25
H 2.40 -1.50 1.40
C 2.68 -0.45 1.33
H -3.52 0.40 -0.59
H 2.31 2.18 0.69
H 0.94 2.37 1.81
H 3.38 -0.22 2.14
C 1.84 1.79 1.60
C -1.58 -0.10 -0.70
H 3.19 -0.28 0.37
H -3.32 -1.90 -1.78
N -0.71 -0.96 -1.14
H 1.30 -1.49 -0.70
H -4.25 -0.61 -2.57
C -3.27 -0.90 -2.21
N 1.51 0.38 1.49
H 2.53 1.92 2.44
H -2.58 -0.93 -3.05
S -1.03 0.92 0.62
C 0.48 -0.84 -0.44

Structure: CNc1ncc(N(C)C)s1